Bonds broken and formed (calculated, gas phase, 298.15 K, bond dissociation enthalpies in kcal/mol, from a machine-learned potential, ±0.5 kcal/mol)

CC(C)(C)C1=CC1F + [H][H] → CC(C)C + FC1C=C1
Broken: C-C in CC(C)(C)C1=CC1F 100.2, H-H in [H][H] 104.1
Formed: C-H in CC(C)C 96.8, C-H in FC1C=C1 109.4
ΔH = 204.3 - 206.2 = -1.9 kcal/mol